## Computed bond lengths and angles (isolated molecules, atoms numbered as in the SMILES, hydrogens last)

### CC/C=C(\N)C1CC1

bond	length (Å)
C1-C2	1.530
C2-C3	1.500
C3=C4	1.341
C4-N5	1.402
C4-C6	1.484
C6-C7	1.495
C7-C8	1.504
C8-C6	1.512
C1-H9	1.090
C1-H10	1.090
C1-H11	1.089
C2-H12	1.095
C2-H13	1.091
C3-H14	1.081
N5-H15	1.008
N5-H16	1.007
C6-H17	1.083
C7-H18	1.079
C7-H19	1.079
C8-H20	1.079
C8-H21	1.080

angle	value (degrees)
C1-C2-C3	112.8
C2-C3-C4	124.0
C3-C4-N5	123.5
C3-C4-C6	123.8
N5-C4-C6	112.6
C4-C6-C7	121.6
C4-C6-C8	118.7
C7-C6-C8	60.0
C6-C7-C8	60.5
C7-C8-C6	59.5

### CC/C=C(/[SiH3])C1CC1

bond	length (Å)
C1-C2	1.529
C2-C3	1.503
C3=C4	1.348
C4-Si5	1.862
C4-C6	1.485
C6-C7	1.514
C7-C8	1.497
C8-C6	1.508
C1-H9	1.089
C1-H10	1.089
C1-H11	1.090
C2-H12	1.090
C2-H13	1.090
C3-H14	1.086
Si5-H15	1.480
Si5-H16	1.478
Si5-H17	1.475
C6-H18	1.081
C7-H19	1.079
C7-H20	1.080
C8-H21	1.079
C8-H22	1.081

angle	value (degrees)
C1-C2-C3	111.6
C2-C3-C4	125.9
C3-C4-Si5	117.3
C3-C4-C6	121.7
Si5-C4-C6	121.0
C4-C6-C7	119.6
C4-C6-C8	121.1
C7-C6-C8	59.4
C6-C7-C8	60.1
C7-C8-C6	60.5

### CN(C)/C(=C/C(F)(F)F)C1CC1

bond	length (Å)
C1-N2	1.446
N2-C3	1.455
N2-C4	1.387
C4=C5	1.350
C5-C6	1.484
C6-F7	1.349
C6-F8	1.342
C6-F9	1.344
C4-C10	1.496
C10-C11	1.505
C11-C12	1.499
C12-C10	1.504
C1-H13	1.088
C1-H14	1.087
C1-H15	1.098
C3-H16	1.084
C3-H17	1.088
C3-H18	1.096
C5-H19	1.077
C10-H20	1.081
C11-H21	1.078
C11-H22	1.079
C12-H23	1.080
C12-H24	1.080

angle	value (degrees)
C1-N2-C3	112.5
C1-N2-C4	117.4
C3-N2-C4	117.1
N2-C4-C5	121.7
N2-C4-C10	116.1
C5-C4-C10	122.2
C4-C5-C6	124.9
C5-C6-F7	113.6
C5-C6-F8	114.3
C5-C6-F9	109.7
F7-C6-F8	106.0
F7-C6-F9	106.0
F8-C6-F9	106.6
C4-C10-C11	119.5